Effects of one substituent (computed, gas phase, 298.15 K, machine-learned potential, ±0.02 eV):

**Bond dissociation enthalpy**

{"substituent": "carboxy", "molecule": "C#CCS(=O)(=O)NCC(=O)O", "product": "C#C[CH]S(=O)(=O)NCC(=O)O + [H]", "bond_dissociation_enthalpy_ev": 3.940}
{"substituent": "formyl", "molecule": "C#CCS(=O)(=O)NCC=O", "product": "C#C[CH]S(=O)(=O)NCC=O + [H]", "bond_dissociation_enthalpy_ev": 3.941}
{"substituent": "nitro", "molecule": "C#CCS(=O)(=O)NC[N+](=O)[O-]", "product": "C#C[CH]S(=O)(=O)NC[N+](=O)[O-] + [H]", "bond_dissociation_enthalpy_ev": 3.942}
{"substituent": "methoxycarbonyl", "molecule": "C#CCS(=O)(=O)NCC(=O)OC", "product": "C#C[CH]S(=O)(=O)NCC(=O)OC + [H]", "bond_dissociation_enthalpy_ev": 3.943}
{"substituent": "methyl", "molecule": "C#CCS(=O)(=O)NCC", "product": "C#C[CH]S(=O)(=O)NCC + [H]", "bond_dissociation_enthalpy_ev": 3.952}
{"substituent": "ethyl", "molecule": "C#CCS(=O)(=O)NCCC", "product": "C#C[CH]S(=O)(=O)NCCC + [H]", "bond_dissociation_enthalpy_ev": 3.953}
{"substituent": "isopropyl", "molecule": "C#CCS(=O)(=O)NCC(C)C", "product": "C#C[CH]S(=O)(=O)NCC(C)C + [H]", "bond_dissociation_enthalpy_ev": 3.955}
{"substituent": "trifluoromethyl", "molecule": "C#CCS(=O)(=O)NCC(F)(F)F", "product": "C#C[CH]S(=O)(=O)NCC(F)(F)F + [H]", "bond_dissociation_enthalpy_ev": 3.970}
{"substituent": "methylthio", "molecule": "C#CCS(=O)(=O)NCSC", "product": "C#C[CH]S(=O)(=O)NCSC + [H]", "bond_dissociation_enthalpy_ev": 3.971}
{"substituent": "methylsulfonyl", "molecule": "C#CCS(=O)(=O)NCS(C)(=O)=O", "product": "C#C[CH]S(=O)(=O)NCS(C)(=O)=O + [H]", "bond_dissociation_enthalpy_ev": 3.977}
{"substituent": "cyano", "molecule": "C#CCS(=O)(=O)NCC#N", "product": "C#C[CH]S(=O)(=O)NCC#N + [H]", "bond_dissociation_enthalpy_ev": 3.979}
{"substituent": "methoxy", "molecule": "C#CCS(=O)(=O)NCOC", "product": "C#C[CH]S(=O)(=O)NCOC + [H]", "bond_dissociation_enthalpy_ev": 3.992}

**Deprotonation enthalpy**

{"substituent": "nitro", "molecule": "COC(=O)c1cccc(C(=O)NC[N+](=O)[O-])c1", "product": "COC(=O)c1cccc(C(=O)N[CH-][N+](=O)[O-])c1", "deprotonation_enthalpy_ev": 14.745}
{"substituent": "formyl", "molecule": "COC(=O)c1cccc(C(=O)NCC=O)c1", "product": "COC(=O)c1cccc(C(=O)N[CH-]C=O)c1", "deprotonation_enthalpy_ev": 14.940}
{"substituent": "acetyl", "molecule": "COC(=O)c1cccc(C(=O)NCC(C)=O)c1", "product": "COC(=O)c1cccc(C(=O)N[CH-]C(C)=O)c1", "deprotonation_enthalpy_ev": 15.057}
{"substituent": "carboxy", "molecule": "COC(=O)c1cccc(C(=O)NCC(=O)O)c1", "product": "COC(=O)c1cccc(C(=O)N[CH-]C(=O)O)c1", "deprotonation_enthalpy_ev": 15.211}
{"substituent": "methoxycarbonyl", "molecule": "COC(=O)CNC(=O)c1cccc(C(=O)OC)c1", "product": "COC(=O)[CH-]NC(=O)c1cccc(C(=O)OC)c1", "deprotonation_enthalpy_ev": 15.346}
{"substituent": "cyano", "molecule": "COC(=O)c1cccc(C(=O)NCC#N)c1", "product": "COC(=O)c1cccc(C(=O)N[CH-]C#N)c1", "deprotonation_enthalpy_ev": 15.432}
{"substituent": "methylsulfonyl", "molecule": "COC(=O)c1cccc(C(=O)NCS(C)(=O)=O)c1", "product": "COC(=O)c1cccc(C(=O)N[CH-]S(C)(=O)=O)c1", "deprotonation_enthalpy_ev": 15.450}
{"substituent": "carbamoyl", "molecule": "COC(=O)c1cccc(C(=O)NCC(N)=O)c1", "product": "COC(=O)c1cccc(C(=O)N[CH-]C(N)=O)c1", "deprotonation_enthalpy_ev": 15.462}

**Proton affinity**

{"substituent": "cyano", "molecule": "N#CC1CCN(Cl)C1", "product": "N#CC1CC[NH+](Cl)C1", "proton_affinity_ev": 8.784}
{"substituent": "fluoro", "molecule": "FC1CCN(Cl)C1", "product": "FC1CC[NH+](Cl)C1", "proton_affinity_ev": 9.065}
{"substituent": "chloro", "molecule": "ClC1CCN(Cl)C1", "product": "ClC1CC[NH+](Cl)C1", "proton_affinity_ev": 9.092}
{"substituent": "bromo", "molecule": "ClN1CCC(Br)C1", "product": "Cl[NH+]1CCC(Br)C1", "proton_affinity_ev": 9.110}
{"substituent": "ethynyl", "molecule": "C#CC1CCN(Cl)C1", "product": "C#CC1CC[NH+](Cl)C1", "proton_affinity_ev": 9.209}
{"substituent": "ethyl", "molecule": "CCC1CCN(Cl)C1", "product": "CCC1CC[NH+](Cl)C1", "proton_affinity_ev": 9.274}
{"substituent": "methylsulfonyl", "molecule": "CS(=O)(=O)C1CCN(Cl)C1", "product": "CS(=O)(=O)C1CC[NH+](Cl)C1", "proton_affinity_ev": 9.281}
{"substituent": "formyl", "molecule": "O=CC1CCN(Cl)C1", "product": "O=CC1CC[NH+](Cl)C1", "proton_affinity_ev": 9.320}
{"substituent": "phenyl", "molecule": "ClN1CCC(c2ccccc2)C1", "product": "Cl[NH+]1CCC(c2ccccc2)C1", "proton_affinity_ev": 9.367}
{"substituent": "carboxy", "molecule": "O=C(O)C1CCN(Cl)C1", "product": "O=C(O)C1CC[NH+](Cl)C1", "proton_affinity_ev": 9.369}
{"substituent": "aminomethyl", "molecule": "NCC1CCN(Cl)C1", "product": "NCC1CC[NH+](Cl)C1", "proton_affinity_ev": 9.843}
{"substituent": "acetamido", "molecule": "CC(=O)NC1CCN(Cl)C1", "product": "CC(=O)NC1CC[NH+](Cl)C1", "proton_affinity_ev": 9.864}